## Conformers, calculated (gas phase, atoms numbered as in the SMILES, hydrogens last, from a machine-learned potential, ±0.4 kJ/mol)

### CO[C@@]1(S(C)(=O)=O)[C@@H](/C(NN)=C(/C=O)c2ccsc2)CC[C@@H]1C

conformer,shape,relative energy (kJ/mol)
1,C1-O2-C3-S4 83°; O2-C3-S4-C5 41°; C3-C8-C9-N10 72°; C8-C9-N10-N11 0°; C9-N10-N11-H32 148°; hydrogen bond N10-H···O14 1.71 Å,0.00
2,C1-O2-C3-S4 78°; O2-C3-S4-C5 40°; C3-C8-C9-N10 61°; C8-C9-N10-N11 166°; C9-N10-N11-H32 66°; hydrogen bond N10-H···O2 1.99 Å; hydrogen bond N11-H···O14 1.75 Å,5.70
3,C1-O2-C3-S4 -61°; O2-C3-S4-C5 -44°; C3-C8-C9-N10 56°; C8-C9-N10-N11 -2°; C9-N10-N11-H32 71°; hydrogen bond N10-H···O14 1.77 Å; hydrogen bond N11-H···O2 1.98 Å,14.19
4,C1-O2-C3-S4 -50°; O2-C3-S4-C5 -170°; C3-C8-C9-N10 61°; C8-C9-N10-N11 0°; C9-N10-N11-H32 147°; hydrogen bond N10-H···O14 1.74 Å; hydrogen bond N11-H···O2 2.26 Å,15.28
5,C1-O2-C3-S4 80°; O2-C3-S4-C5 44°; C3-C8-C9-N10 50°; C8-C9-N10-N11 132°; C9-N10-N11-H32 143°; hydrogen bond N10-H···O2 1.97 Å,27.57

### CO[C@@]1(S(C)(=O)=O)[C@@H](/C(NN)=C(\C=O)c2ccsc2)CC[C@@H]1C

conformer,shape,relative energy (kJ/mol)
1,C1-O2-C3-S4 79°; O2-C3-S4-C5 43°; C3-C8-C9-N10 61°; C8-C9-N10-N11 140°; C9-N10-N11-H32 -30°; hydrogen bond N10-H···O2 2.08 Å,0.00
2,C1-O2-C3-S4 80°; O2-C3-S4-C5 35°; C3-C8-C9-N10 -96°; C8-C9-N10-N11 -37°; C9-N10-N11-H32 122°,3.98
3,C1-O2-C3-S4 69°; O2-C3-S4-C5 152°; C3-C8-C9-N10 52°; C8-C9-N10-N11 159°; C9-N10-N11-H32 -38°; hydrogen bond N10-H···O2 1.93 Å,7.91
4,C1-O2-C3-S4 70°; O2-C3-S4-C5 152°; C3-C8-C9-N10 -107°; C8-C9-N10-N11 -50°; C9-N10-N11-H32 160°,31.83

### CO[C@@]1(S(C)(=O)=O)[C@H](C)CC[C@@H]1/C(NN)=C(/C=O)c1ccsc1

conformer,shape,relative energy (kJ/mol)
1,C1-O2-C3-S4 -83°; O2-C3-S4-C5 -42°; C11-C12-C13-N14 -51°; C12-C13-N14-N15 -155°; C13-N14-N15-H40 -66°; hydrogen bond N14-H···O6 1.96 Å; hydrogen bond N15-H···O18 1.73 Å,0.00
2,C1-O2-C3-S4 -85°; O2-C3-S4-C5 -55°; C11-C12-C13-N14 162°; C12-C13-N14-N15 -26°; C13-N14-N15-H40 -140°; hydrogen bond N14-H···O18 1.70 Å; hydrogen bond N15-H···O2 2.18 Å,1.15
3,C1-O2-C3-S4 -82°; O2-C3-S4-C5 -56°; C11-C12-C13-N14 164°; C12-C13-N14-N15 -24°; C13-N14-N15-H40 -57°; hydrogen bond N14-H···O18 1.74 Å; hydrogen bond N15-H···O2 1.92 Å,3.55
4,C1-O2-C3-S4 72°; O2-C3-S4-C5 49°; C11-C12-C13-N14 -66°; C12-C13-N14-N15 -142°; C13-N14-N15-H40 -153°; hydrogen bond N14-H···O6 2.08 Å,14.84
5,C1-O2-C3-S4 -174°; O2-C3-S4-C5 50°; C11-C12-C13-N14 -45°; C12-C13-N14-N15 -142°; C13-N14-N15-H40 34°; hydrogen bond N15-H···O7 2.23 Å,19.06

### CO[C@@]1(S(C)(=O)=O)[C@H](SC)CS[C@@]1(C)C#Cc1ncn[nH]1

conformer,shape,relative energy (kJ/mol)
1,C1-O2-C3-S4 76°; O2-C3-S4-C5 32°; C3-C8-S9-C10 83°,0.00
2,C1-O2-C3-S4 -78°; O2-C3-S4-C5 -49°; C3-C8-S9-C10 96°,0.25
3,C1-O2-C3-S4 -127°; O2-C3-S4-C5 31°; C3-C8-S9-C10 127°,8.35
4,C1-O2-C3-S4 77°; O2-C3-S4-C5 52°; C3-C8-S9-C10 147°,9.15

### CO[C@@]1(S(C)(=O)=O)[C@H](SC)CS[C@]1(C)C#Cc1ncn[nH]1

conformer,shape,relative energy (kJ/mol)
1,C1-O2-C3-S4 -83°; O2-C3-S4-C5 -55°; C3-C8-S9-C10 102°; hydrogen bond N21-H···O7 2.13 Å,0.00
2,C1-O2-C3-S4 -77°; O2-C3-S4-C5 -32°; C3-C8-S9-C10 127°; hydrogen bond N21-H···O7 2.18 Å,1.10
3,C1-O2-C3-S4 -62°; O2-C3-S4-C5 -155°; C3-C8-S9-C10 122°,4.06
4,C1-O2-C3-S4 64°; O2-C3-S4-C5 54°; C3-C8-S9-C10 154°; hydrogen bond N21-H···O7 2.18 Å,8.41
5,C1-O2-C3-S4 -78°; O2-C3-S4-C5 -31°; C3-C8-S9-C10 146°,12.11

### CO[C@@]1(S(C)(=O)=O)C[C@@H]2CNCCC[C@@H]21

conformer,shape,relative energy (kJ/mol)
1,C1-O2-C3-S4 77°; O2-C3-S4-C5 51°,0.00
2,C1-O2-C3-S4 72°; O2-C3-S4-C5 48°,0.07
3,C1-O2-C3-S4 -72°; O2-C3-S4-C5 -53°,4.91
4,C1-O2-C3-S4 -71°; O2-C3-S4-C5 -53°,5.55
5,C1-O2-C3-S4 -70°; O2-C3-S4-C5 -53°,10.53